Reaction thermochemistry (calculated, gas phase, 298.15 K, ±0.8 kcal/mol)

reaction: ΔH (kcal/mol), Gibbs energy of reaction (kcal/mol)
COC(=O)c1cc(Cc2ccccc2)[nH]n1 + O[N+](=O)[O-] (nitric acid) -> COC(=O)c1n[nH]c(Cc2ccccc2)c1[N+](=O)[O-] + O (water): -24.3, -22.7
COC(=O)c1cc(Cc2ccccc2)[nH]n1 + ClCl (chlorine) -> COC(=O)c1cc(C(Cl)c2ccccc2)[nH]n1 + Cl (hydrogen chloride): -27.0, -26.2
COC(=O)c1cc(Cc2ccccc2)[nH]n1 + ClCl (chlorine) -> COC(=O)c1cc(Cc2ccc(Cl)cc2)[nH]n1 + Cl (hydrogen chloride): -28.9, -28.2
COC(=O)c1cc(Cc2ccccc2)[nH]n1 + C (methane) -> COC=O (methyl formate) + Cc1cc(Cc2ccccc2)[nH]n1: 7.1, 4.2
COC(=O)c1cc(Cc2ccccc2)[nH]n1 + O[N+](=O)[O-] (nitric acid) -> COC(=O)c1cc(Cc2ccccc2[N+](=O)[O-])[nH]n1 + O (water): -29.6, -27.4
COC(=O)c1cc(Cc2ccccc2)[nH]n1 + ClCl (chlorine) -> O=C(OCCl)c1cc(Cc2ccccc2)[nH]n1 + Cl (hydrogen chloride): -28.4, -27.4
COC(=O)c1cc(Cc2ccccc2)[nH]n1 + ClCl (chlorine) -> COC(=O)c1cc(Cc2cccc(Cl)c2)[nH]n1 + Cl (hydrogen chloride): -29.1, -28.2
COC(=O)c1cc(Cc2ccccc2)[nH]n1 + O (water) -> CO (methanol) + O=C(O)c1cc(Cc2ccccc2)[nH]n1: 3.6, 2.6
COC(=O)c1cncc(C(=O)O)c1 + ClCl (chlorine) -> COC(=O)c1cncc(C(=O)O)c1Cl + Cl (hydrogen chloride): -18.9, -18.4
COC(=O)c1cncc(C(=O)O)c1 + CO (methanol) -> COC(=O)c1cncc(C(=O)OC)c1 + O (water): -5.3, -4.0
COC(=O)c1cncc(C(=O)O)c1 + O[N+](=O)[O-] (nitric acid) -> COC(=O)c1cncc(C(=O)O)c1[N+](=O)[O-] + O (water): -17.1, -15.4
COC(=O)c1cncc(C(=O)O)c1 + ClCl (chlorine) -> COC(=O)c1cc(C(=O)O)cnc1Cl + Cl (hydrogen chloride): -25.4, -24.8
COC(=O)c1cncc(C(=O)O)c1 + ClCl (chlorine) -> O=C(O)c1cncc(C(=O)OCCl)c1 + Cl (hydrogen chloride): -26.1, -25.5
COC(=O)c1cncc(C(=O)O)c1 + CN (methylamine) -> CNC(=O)c1cncc(C(=O)OC)c1 + O (water): -6.4, -5.8
COC(=O)c1cncc(C(=O)O)c1 -> COC(=O)c1cccnc1 (3-methoxycarbonylpyridine) + O=C=O (carbon dioxide): -5.6, -16.3
COC(=O)c1cncc(C(=O)O)c1 + C (methane) -> COC=O (methyl formate) + Cc1cncc(C(=O)O)c1: 8.1, 5.2
CS(=O)(=O)c1cccc(C(=O)OCO)c1 + C (methane) -> Cc1cccc(S(C)(=O)=O)c1 + O=COCO: 9.2, 6.2
CS(=O)(=O)c1cccc(C(=O)OCO)c1 -> CS(=O)(=O)c1cccc(C(=O)OC=O)c1 + [H][H] (hydrogen): 15.6, 6.2
CS(=O)(=O)c1cccc(C(=O)OCO)c1 + O[N+](=O)[O-] (nitric acid) -> CS(=O)(=O)c1cccc(C(=O)OCO)c1[N+](=O)[O-] + O (water): -17.9, -15.8
CS(=O)(=O)c1cccc(C(=O)OCO)c1 + O[N+](=O)[O-] (nitric acid) -> CS(=O)(=O)c1cc(C(=O)OCO)cc([N+](=O)[O-])c1 + O (water): -26.8, -25.3
CS(=O)(=O)c1cccc(C(=O)OCO)c1 + ClCl (chlorine) -> O=C(OCO)c1cccc(S(=O)(=O)CCl)c1 + Cl (hydrogen chloride): -23.1, -22.3
CS(=O)(=O)c1cccc(C(=O)OCO)c1 + ClCl (chlorine) -> CS(=O)(=O)c1cc(C(=O)OCO)ccc1Cl + Cl (hydrogen chloride): -25.0, -24.1
CS(=O)(=O)c1cccc(C(=O)OCO)c1 + ClCl (chlorine) -> CS(=O)(=O)c1cccc(C(=O)OC(O)Cl)c1 + Cl (hydrogen chloride): -29.4, -28.3
CS(=O)(=O)c1cccc(C(=O)OCO)c1 + ClCl (chlorine) -> CS(=O)(=O)c1cc(Cl)cc(C(=O)OCO)c1 + Cl (hydrogen chloride): -27.7, -27.2
COc1ccc(-c2ccccc2)s1 + ClCl (chlorine) -> ClCOc1ccc(-c2ccccc2)s1 + Cl (hydrogen chloride): -29.3, -28.4
COc1ccc(-c2ccccc2)s1 + O[N+](=O)[O-] (nitric acid) -> COc1ccc(-c2ccccc2[N+](=O)[O-])s1 + O (water): -25.3, -23.9
COc1ccc(-c2ccccc2)s1 + ClCl (chlorine) -> COc1sc(-c2ccccc2)cc1Cl + Cl (hydrogen chloride): -26.2, -26.0
COc1ccc(-c2ccccc2)s1 + O[N+](=O)[O-] (nitric acid) -> COc1sc(-c2ccccc2)cc1[N+](=O)[O-] + O (water): -26.7, -25.4
COc1ccc(-c2ccccc2)s1 + ClCl (chlorine) -> COc1cc(Cl)c(-c2ccccc2)s1 + Cl (hydrogen chloride): -27.5, -26.9
Fc1ccc(CC(F)Cl)cc1 -> FC=Cc1ccc(F)cc1 + Cl (hydrogen chloride): 14.4, 3.9
Fc1ccc(CC(F)Cl)cc1 + O (water) -> OC(F)Cc1ccc(F)cc1 + Cl (hydrogen chloride): -3.8, -2.9
Fc1ccc(CC(F)Cl)cc1 + O[N+](=O)[O-] (nitric acid) -> O=[N+]([O-])c1cc(CC(F)Cl)ccc1F + O (water): -22.8, -21.3
Fc1ccc(CC(F)Cl)cc1 + ClCl (chlorine) -> Fc1ccc(C(Cl)C(F)Cl)cc1 + Cl (hydrogen chloride): -26.2, -25.4
Fc1ccc(CC(F)Cl)cc1 + C (methane) -> CCc1ccc(F)cc1 + FCCl: 8.2, 5.8
Fc1ccc(CC(F)Cl)cc1 + ClCl (chlorine) -> Fc1ccc(CC(F)Cl)cc1Cl + Cl (hydrogen chloride): -26.5, -25.8
Fc1ccc(CC(F)Cl)cc1 + C (methane) -> CC(F)Cl + Cc1ccc(F)cc1: 2.0, -0.7
Fc1ccc(CC(F)Cl)cc1 + ClCl (chlorine) -> Fc1ccc(CC(F)Cl)c(Cl)c1 + Cl (hydrogen chloride): -29.2, -28.2
O=CCCCB(O)O + O (water) -> OB(O)CCCC(O)O: -4.6, 5.6
O=CCCCB(O)O + [H][H] (hydrogen) -> OCCCCB(O)O: -16.6, -8.2
O=CCCCB(O)O + NO (hydroxylamine) -> ON=CCCCB(O)O + O (water): -13.5, -12.1
O=CCCCB(O)O + C (methane) -> C=O (formaldehyde) + CCCCB(O)O: 13.1, 10.7
O=CCCCB(O)O + ClCl (chlorine) -> O=CCC(Cl)CB(O)O + Cl (hydrogen chloride): -28.8, -29.2
O=CCCCB(O)O + C (methane) -> CC=O (acetaldehyde) + CCCB(O)O: 4.9, 1.6
O=CCCCB(O)O + C#N (hydrogen cyanide) -> N#CC(O)CCCB(O)O: -11.2, -0.9
O=CCCCB(O)O + CO (methanol) -> COC(O)CCCB(O)O: -9.9, 2.6
CC=Cc1cccc(CO)c1 + O (water) -> CCC(O)c1cccc(CO)c1: -7.4, 4.2
CC=Cc1cccc(CO)c1 + O (water) -> CC(O)Cc1cccc(CO)c1: -8.8, 2.9
CC=Cc1cccc(CO)c1 + Br (hydrogen bromide) -> CC(Br)Cc1cccc(CO)c1: -15.4, -4.2
CC=Cc1cccc(CO)c1 + ClCl (chlorine) -> CC=Cc1cccc(C(O)Cl)c1 + Cl (hydrogen chloride): -33.0, -32.1
CC=Cc1cccc(CO)c1 + Cl (hydrogen chloride) -> CCC(Cl)c1cccc(CO)c1: -12.2, -0.9
CC=Cc1cccc(CO)c1 + O[N+](=O)[O-] (nitric acid) -> CC=Cc1cc(CO)ccc1[N+](=O)[O-] + O (water): -27.1, -25.4
CC=Cc1cccc(CO)c1 + ClCl (chlorine) -> CC=Cc1cc(Cl)cc(CO)c1 + Cl (hydrogen chloride): -28.9, -28.6
CC=Cc1cccc(CO)c1 + ClCl (chlorine) -> CC=Cc1cc(CO)ccc1Cl + Cl (hydrogen chloride): -28.4, -27.9
CC1CCOCC1 + ClCl (chlorine) -> CC1CCOCC1Cl + Cl (hydrogen chloride): -33.8, -33.4
CC1CCOCC1 + ClCl (chlorine) -> CC1CCOC(Cl)C1 + Cl (hydrogen chloride): -36.6, -36.1
NN1CCN(N)CC1 + ClCl (chlorine) -> NN1CCN(N)C(Cl)C1 + Cl (hydrogen chloride): -33.3, -32.5
C=CCC#COC(C)=O + BrBr (bromine) -> CC(=O)OC#CCC(Br)CBr: -29.3, -17.3
C=CCC#COC(C)=O + Br (hydrogen bromide) -> CC(=O)OC#CCC(C)Br: -19.9, -8.9
C=CCC#COC(C)=O + C (methane) -> C#COC(C)=O (acetoxyacetylene) + C=CCC (1-butene): 6.4, 4.7
C=CCC#COC(C)=O + O (water) -> C=CCC#CO + CC(=O)O (acetic acid): -1.9, -4.0
C=CCC#COC(C)=O + [H][H] (hydrogen) -> C=CCC=COC(C)=O: -53.0, -44.0
C=CCC#COC(C)=O + O (water) -> CC(=O)OC#CCCCO: -9.4, 1.6
C=CCC#COC(C)=O + ClCl (chlorine) -> C=CCC#COC(=O)CCl + Cl (hydrogen chloride): -21.7, -20.8
C=CCC#COC(C)=O + C=CC=C (1,3-butadiene) -> CC(=O)OC#CCC1CC=CCC1: -40.4, -25.4
Cc1ccc(C2CCC(N)CC2)cc1 + ClCl (chlorine) -> Cc1ccc(C2CCC(N)CC2)cc1Cl + Cl (hydrogen chloride): -30.7, -29.5
Cc1ccc(C2CCC(N)CC2)cc1 + ClCl (chlorine) -> Cc1ccc(C2CCC(N)CC2)c(Cl)c1 + Cl (hydrogen chloride): -29.3, -28.6
Cc1ccc(C2CCC(N)CC2)cc1 + ClCl (chlorine) -> NC1CCC(c2ccc(CCl)cc2)CC1 + Cl (hydrogen chloride): -27.5, -26.4
Cc1ccc(C2CCC(N)CC2)cc1 + O[N+](=O)[O-] (nitric acid) -> Cc1ccc(C2CCC(N)CC2)c([N+](=O)[O-])c1 + O (water): -28.2, -26.5
Cc1ccc(C2CCC(N)CC2)cc1 + ClCl (chlorine) -> Cc1ccc(C2CCC(N)C(Cl)C2)cc1 + Cl (hydrogen chloride): -32.9, -32.2
Cc1ccc(C2CCC(N)CC2)cc1 + O[N+](=O)[O-] (nitric acid) -> Cc1ccc(C2CCC(N)CC2)cc1[N+](=O)[O-] + O (water): -29.6, -27.2
CS(=O)(=O)N1CCC(C(F)(F)F)C1 + ClCl (chlorine) -> CS(=O)(=O)N1CCC(Cl)(C(F)(F)F)C1 + Cl (hydrogen chloride): -26.8, -25.9
CS(=O)(=O)N1CCC(C(F)(F)F)C1 + ClCl (chlorine) -> CS(=O)(=O)N1CC(Cl)C(C(F)(F)F)C1 + Cl (hydrogen chloride): -27.5, -26.8
CS(=O)(=O)N1CCC(C(F)(F)F)C1 + C (methane) -> CC1CCN(S(C)(=O)=O)C1 + FC(F)F (fluoroform): 8.0, 5.9